Electron affinities of radicals, calculated (gas phase, 298.15 K, machine-learned potential, ±0.02 eV)

radical	anion	electron affinity (eV)
[NH]NC1CC1C(F)(F)F	[NH-]NC1CC1C(F)(F)F	0.566
N[N]C1CC1C(F)(F)F	N[N-]C1CC1C(F)(F)F	0.683
[NH]CCNCN	[NH-]CCNCN	1.088
[NH]CNCCN	[NH-]CNCCN	1.107
NCC[N]CN	NCC[N-]CN	1.156
C=C(Br)COC=C[O]	C=C(Br)COC=C[O-]	1.810
O=C(O)[CH]CC[N+](=O)[O-]	O=C(O)[CH-]CC[N+](=O)[O-]	2.308
[O]C(=O)CCC[N+](=O)[O-]	O=C([O-])CCC[N+](=O)[O-]	3.876